# Geometry (computed, gas phase, Å, at the energy minimum)

13
C3H2N4O4
O 1.1123 0.6563 -2.8093
N 1.3912 0.7121 -1.6270
O 2.4738 0.5149 -1.1067
H -1.3686 -1.1334 2.1085
O -1.0974 2.2266 0.3230
N -0.1444 2.2677 -0.6576
N -1.2105 0.9763 0.8537
C -0.1513 -1.2277 0.4572
C 0.3141 1.0587 -0.7156
N -0.7822 -1.7172 1.5415
O 0.5310 -1.8646 -0.3163
H -0.7260 -2.7030 1.7197
C -0.3420 0.2333 0.2289
SMILES: NC(=O)c1nonc1[N+](=O)[O-]

25
C11H10N2O2
O 0.8124 0.4413 3.1902
H -1.6512 2.3406 -1.6213
C -0.1310 1.0098 1.1077
C -0.7146 0.4003 -1.5498
C 0.1397 -2.0468 -2.4639
N 0.5172 -3.2944 -2.9091
H 0.1756 0.9526 5.0978
C -0.8305 1.9410 0.3079
H -0.7675 -1.4997 -4.3660
C 0.2707 -0.2020 0.5923
H -1.5203 0.7134 -3.5380
H 0.6866 -3.3919 -3.8937
N 0.4114 -1.7413 -1.2189
C -0.9825 0.0306 -2.8935
C -1.1154 1.6373 -0.9974
H 1.7133 1.6719 4.5978
H 1.6288 -0.0767 4.9555
H 1.1892 -3.7519 -2.3170
C 1.0982 0.7772 4.5510
C -0.0137 -0.5315 -0.7503
H 0.8060 -0.9181 1.1966
C -0.5672 -1.1805 -3.3527
C 0.1500 1.3932 2.5163
O -0.1779 2.4451 3.0095
H -1.1272 2.8806 0.7489
SMILES: COC(=O)c1ccc2ccc(N)nc2c1

18
C6H7F3O2
F -1.5120 -1.9190 -2.4880
O 1.3076 -0.9096 0.9139
H -0.3142 1.6799 0.3662
O -1.8007 -0.4012 0.6512
H -0.7189 0.6523 -1.9516
C -1.9496 -1.8658 -1.1789
H 1.1034 1.7169 -0.6621
C -0.2707 0.1055 -1.1194
F 2.8981 1.8194 1.3611
C 0.4093 1.0481 -0.1496
H -1.6346 -2.7748 -0.6670
C 1.1867 0.2913 0.8927
C -1.3692 -0.6766 -0.4439
H -3.0356 -1.8001 -1.1703
C 1.8998 1.1205 1.9606
F 1.0466 2.0174 2.5046
H 0.4352 -0.5963 -1.5621
H 2.3189 0.4920 2.7425
SMILES: O=C(CF)CCC(=O)C(F)F